Relaxed molecules: calculated positions (Å); atoms in the order of the SMILES, hydrogens last

{"atoms": ["C", "P", "C", "C", "C", "C", "O", "C", "C", "O", "H", "H", "H", "H", "H", "H", "H", "H", "H", "H", "H", "H", "H", "H", "H"],
 "positions": [[0.084, -2.343, -1.513], [0.584, -1.797, 0.173], [2.351, -1.452, -0.192], [-0.104, -0.072, 0.141], [-1.628, -0.144, 0.237], [-2.387, 0.945, -0.467], [-1.894, 1.834, -1.123], [0.506, 0.759, 1.273], [0.059, 2.213, 1.306], [0.437, 2.923, 0.145], [0.576, -3.289, -1.735], [-0.989, -2.516, -1.563], [0.363, -1.611, -2.274], [2.863, -1.08, 0.691], [2.465, -0.732, -1.004], [2.827, -2.389, -0.482], [0.169, 0.379, -0.818], [-1.96, -0.154, 1.28], [-2.025, -1.076, -0.183], [-3.484, 0.879, -0.375], [1.593, 0.755, 1.179], [0.262, 0.291, 2.234], [0.539, 2.713, 2.147], [-1.022, 2.284, 1.469], [-0.187, 2.681, -0.549]]}

SMILES: CP(C)[C@@H](CC=O)CCO

{"atoms": ["F", "C", "C", "O", "C", "S", "C", "F", "H", "H", "H", "H", "H", "H"],
 "positions": [[-1.333, -0.766, -2.361], [0.03, -0.814, -2.137], [0.303, -1.007, -0.676], [-0.039, 0.217, -0.016], [0.115, 0.274, 1.294], [0.65, -0.912, 2.271], [-0.335, 1.606, 1.841], [-0.305, 2.592, 0.885], [0.464, 0.118, -2.497], [0.436, -1.654, -2.699], [-0.294, -1.819, -0.265], [1.358, -1.225, -0.503], [-1.36, 1.502, 2.199], [0.312, 1.89, 2.667]]}

SMILES: FCCOC(=S)CF

{"atoms": ["C", "C", "O", "O", "C", "S", "C", "O", "C", "P", "C", "C", "H", "H", "H", "H", "H", "H", "H", "H", "H", "H", "H", "H", "H"],
 "positions": [[2.065, 2.404, -1.789], [1.743, 1.012, -2.235], [2.532, 0.192, -2.62], [0.415, 0.765, -2.124], [0.026, -0.567, -2.44], [0.418, -1.72, -1.119], [-1.054, -1.488, -0.125], [-1.992, -0.819, -0.485], [-0.961, -2.169, 1.204], [-0.617, -1.002, 2.623], [-2.126, 0.035, 2.567], [0.574, 0.176, 1.867], [3.067, 2.662, -2.11], [1.338, 3.109, -2.183], [2.011, 2.439, -0.702], [-1.052, -0.543, -2.555], [0.535, -0.912, -3.334], [-0.18, -2.93, 1.198], [-1.917, -2.644, 1.426], [-2.984, -0.55, 2.899], [-1.992, 0.861, 3.265], [-2.326, 0.427, 1.571], [0.182, 0.661, 0.972], [0.792, 0.938, 2.615], [1.505, -0.333, 1.619]]}

SMILES: CC(=O)OCSC(=O)CP(C)C

{"atoms": ["O", "C", "O", "C", "C", "C", "C", "C", "C", "C", "F", "H", "H", "H", "H", "H", "H", "H", "H", "H", "H", "H"],
 "positions": [[2.218, 0.654, -1.103], [2.033, -0.53, -1.201], [3.02, -1.399, -1.492], [0.708, -1.24, -1.069], [-0.368, -0.389, -0.478], [-1.414, 0.115, -1.136], [-2.356, 0.856, -0.23], [-1.523, 1.03, 1.051], [-0.46, -0.08, 1.001], [0.824, 0.361, 1.664], [1.741, -0.691, 1.668], [3.825, -0.873, -1.58], [0.428, -1.567, -2.073], [0.876, -2.14, -0.476], [-1.596, -0.027, -2.193], [-3.255, 0.263, -0.047], [-2.683, 1.81, -0.644], [-1.017, 1.998, 1.019], [-2.121, 0.998, 1.96], [-0.805, -0.978, 1.527], [1.28, 1.189, 1.126], [0.647, 0.639, 2.704]]}

SMILES: O=C(O)CC1=CCC[C@@H]1CF